## Conformers (computed, gas phase, atoms numbered as in the SMILES, hydrogens last, machine-learned potential, ±0.4 kJ/mol)

### C#CCc1ccc(OC(F)(F)F)cc1

{"conformer": "1", "shape": "C2-C3-C4-C5 169°; C6-C7-O8-C9 145°; C7-O8-C9-F10 -47°", "relative_energy_kj_per_mol": 0.00}
{"conformer": "2", "shape": "C2-C3-C4-C5 -89°; C6-C7-O8-C9 1°; C7-O8-C9-F10 60°", "relative_energy_kj_per_mol": 1.71}
{"conformer": "3", "shape": "C2-C3-C4-C5 76°; C6-C7-O8-C9 -53°; C7-O8-C9-F10 -46°", "relative_energy_kj_per_mol": 2.26}

### CO[C@]12CC[C@H]1[C@@H](Cl)[C@](C)([Si](C)(C)C)S2

{"conformer": "1", "shape": "C1-O2-C3-C4 164°; C7-C9-Si11-C12 -39°", "relative_energy_kj_per_mol": 0.00}
{"conformer": "2", "shape": "C1-O2-C3-C4 -67°; C7-C9-Si11-C12 -49°", "relative_energy_kj_per_mol": 0.51}
{"conformer": "3", "shape": "C1-O2-C3-C4 -68°; C7-C9-Si11-C12 64°", "relative_energy_kj_per_mol": 0.54}
{"conformer": "4", "shape": "C1-O2-C3-C4 -75°; C7-C9-Si11-C12 69°", "relative_energy_kj_per_mol": 9.60}
{"conformer": "5", "shape": "C1-O2-C3-C4 43°; C7-C9-Si11-C12 -173°", "relative_energy_kj_per_mol": 15.12}

### CO[C@]12CC[C@H]1[C@@H](Cl)[C@@](C)([Si](C)(C)C)S2

{"conformer": "1", "shape": "C1-O2-C3-C4 -68°; C7-C9-Si11-C12 171°", "relative_energy_kj_per_mol": 0.00}
{"conformer": "2", "shape": "C1-O2-C3-C4 166°; C7-C9-Si11-C12 170°", "relative_energy_kj_per_mol": 0.48}
{"conformer": "3", "shape": "C1-O2-C3-C4 -74°; C7-C9-Si11-C12 79°", "relative_energy_kj_per_mol": 2.77}
{"conformer": "4", "shape": "C1-O2-C3-C4 166°; C7-C9-Si11-C12 -48°", "relative_energy_kj_per_mol": 7.44}
{"conformer": "5", "shape": "C1-O2-C3-C4 45°; C7-C9-Si11-C12 -56°", "relative_energy_kj_per_mol": 15.07}

### COC[C@H]1C=C1C

{"conformer": "1", "shape": "C1-O2-C3-C4 -176°; O2-C3-C4-C5 -141°", "relative_energy_kj_per_mol": 0.00}
{"conformer": "2", "shape": "C1-O2-C3-C4 68°; O2-C3-C4-C5 -159°", "relative_energy_kj_per_mol": 1.59}
{"conformer": "3", "shape": "C1-O2-C3-C4 178°; O2-C3-C4-C5 83°", "relative_energy_kj_per_mol": 1.74}
{"conformer": "4", "shape": "C1-O2-C3-C4 -67°; O2-C3-C4-C5 97°", "relative_energy_kj_per_mol": 3.41}
{"conformer": "5", "shape": "C1-O2-C3-C4 -180°; O2-C3-C4-C5 -35°", "relative_energy_kj_per_mol": 3.67}